# Calculated conformers (gas phase, atoms numbered as in the SMILES, hydrogens last, ±0.4 kJ/mol)

## CSc1cnccc1N

conformer  shape                                 energy above the lowest (kJ/mol)
1          C1-S2-C3-C4 -105°; C7-C8-N9-H16 -23°  0.00
2          C1-S2-C3-C4 -84°; C7-C8-N9-H16 20°    4.28

17
CSc1cnccc1N conformer 1, 0.00 kJ/mol
C 0.8920 -0.1320 -2.5312
S -0.7914 -0.4342 -1.9383
C -0.4926 -0.5008 -0.2018
C -0.4868 -1.7234 0.4652
N -0.3020 -1.8722 1.7765
C -0.1075 -0.7455 2.4720
C -0.0947 0.5232 1.9207
C -0.2987 0.6726 0.5463
N -0.2620 1.9042 -0.0637
H 1.5290 -0.9786 -2.2914
H 0.8283 -0.0179 -3.6109
H 1.2958 0.7777 -2.0936
H -0.6467 -2.6274 -0.1097
H 0.0452 -0.8671 3.5368
H 0.0656 1.3890 2.5490
H -0.4432 2.6939 0.5309
H -0.7303 1.9385 -0.9568

17
CSc1cnccc1N conformer 2, 4.28 kJ/mol
C -1.0151 -0.1861 -2.5086
S -1.6776 0.7245 -1.0914
C -0.6592 0.0559 0.1870
C -1.0007 -1.1477 0.7988
N -0.2870 -1.7501 1.7481
C 0.8316 -1.1169 2.1255
C 1.2636 0.0883 1.6058
C 0.5096 0.7147 0.6057
N 0.8694 1.9270 0.0911
H -1.1297 -1.2550 -2.3514
H -1.5955 0.1163 -3.3773
H 0.0323 0.0558 -2.6700
H -1.9122 -1.6441 0.4870
H 1.4124 -1.6041 2.8981
H 2.1715 0.5465 1.9743
H 1.8184 2.2299 0.1975
H 0.3682 2.2452 -0.7202

## CC(=S)S(C)(=O)=O

conformer  shape             energy above the lowest (kJ/mol)
1          C1-C2-S4-C5 179°  0.00
2          C1-C2-S4-C5 -1°   24.31

13
CC(=S)S(C)(=O)=O conformer 1, 0.00 kJ/mol
C 0.1867 -0.9073 -1.8917
C -0.4974 -0.5492 -0.6127
S -1.9816 -0.9736 -0.1561
S 0.5714 0.4635 0.4231
C -0.3499 0.8392 1.8758
O 0.7958 1.6794 -0.3028
O 1.6797 -0.3700 0.7874
H -0.4603 -1.5372 -2.4930
H 0.4374 0.0051 -2.4339
H 1.1220 -1.4232 -1.6716
H -0.5992 -0.0770 2.3998
H -1.2383 1.4022 1.6114
H 0.3337 1.4481 2.4642

13
CC(=S)S(C)(=O)=O conformer 2, 24.31 kJ/mol
C -0.7651 -1.3219 0.6784
C 0.1891 -0.3036 1.2156
S 0.7671 -0.2332 2.7127
S 0.7712 0.9934 0.0900
C 0.0034 0.6653 -1.4697
O 0.2483 2.2341 0.5735
O 2.1791 0.8043 -0.0772
H -0.3162 -1.8631 -0.1556
H -1.0232 -2.0239 1.4650
H -1.6725 -0.8407 0.3112
H 0.3188 -0.3028 -1.8460
H -1.0760 0.7366 -1.3793
H 0.3759 1.4553 -2.1185